Computed conformers (isolated molecules, atoms numbered as in the SMILES, hydrogens last, ±0.004 eV)

O=C(N[C@H]1CCOCS1)N[C@H]1CCOC[C@H]1/C=C/c1ccccn1

conformer: shape, relative energy (eV)
1: O1-C2-N3-C4 151°; C2-N3-C4-C5 -48°; O1-C2-N10-C11 8°; C2-N10-C11-C12 70°; C15-C16-C17-C18 -137°, 0.000
2: O1-C2-N3-C4 -12°; C2-N3-C4-C5 80°; O1-C2-N10-C11 -7°; C2-N10-C11-C12 149°; C15-C16-C17-C18 -117°; hydrogen bond N10-H···O14 2.30 Å, 0.030
3: O1-C2-N3-C4 -8°; C2-N3-C4-C5 87°; O1-C2-N10-C11 -18°; C2-N10-C11-C12 170°; C15-C16-C17-C18 -141°, 0.036
4: O1-C2-N3-C4 11°; C2-N3-C4-C5 83°; O1-C2-N10-C11 -22°; C2-N10-C11-C12 172°; C15-C16-C17-C18 -143°, 0.124
5: O1-C2-N3-C4 -11°; C2-N3-C4-C5 91°; O1-C2-N10-C11 -13°; C2-N10-C11-C12 170°; C15-C16-C17-C18 18°, 0.158

O=C(N[C@H]1CCOCS1)N[C@H]1CCOC[C@H]1/C=C\c1ccccn1

1: O1-C2-N3-C4 -16°; C2-N3-C4-C5 146°; O1-C2-N10-C11 28°; C2-N10-C11-C12 -27°; C15-C16-C17-C18 -140°; N3 on C4 equatorial; N10 on C11 equatorial; C17 on C16 axial; hydrogen bond N10-H···N24 2.13 Å, 0.000
2: O1-C2-N3-C4 -17°; C2-N3-C4-C5 150°; O1-C2-N10-C11 -11°; C2-N10-C11-C12 134°; C15-C16-C17-C18 -164°; N3 on C4 equatorial; N10 on C11 axial; C17 on C16 equatorial, 0.116
3: O1-C2-N3-C4 14°; C2-N3-C4-C5 -57°; O1-C2-N10-C11 -27°; C2-N10-C11-C12 136°; C15-C16-C17-C18 26°; N3 on C4 equatorial; N10 on C11 axial; C17 on C16 equatorial; hydrogen bond N3-H···N24 2.21 Å; hydrogen bond N10-H···N24 2.20 Å, 0.136
4: O1-C2-N3-C4 3°; C2-N3-C4-C5 73°; O1-C2-N10-C11 -20°; C2-N10-C11-C12 124°; C15-C16-C17-C18 -151°, 0.173
5: O1-C2-N3-C4 11°; C2-N3-C4-C5 78°; O1-C2-N10-C11 8°; C2-N10-C11-C12 124°; C15-C16-C17-C18 -103°; N3 on C4 equatorial; N10 on C11 axial; C17 on C16 equatorial, 0.202

O=C(N[C@@H]1CCOCS1)N[C@H]1CCOC[C@H]1/C=C/c1ccccn1

1: O1-C2-N3-C4 -11°; C2-N3-C4-C5 -79°; O1-C2-N10-C11 -11°; C2-N10-C11-C12 78°; C15-C16-C17-C18 6°; N3 on C4 equatorial; N10 on C11 axial; C17 on C16 equatorial, 0.000
2: O1-C2-N3-C4 174°; C2-N3-C4-C5 -164°; O1-C2-N10-C11 8°; C2-N10-C11-C12 75°; C15-C16-C17-C18 -116°; N3 on C4 equatorial; N10 on C11 axial; C17 on C16 equatorial, 0.011
3: O1-C2-N3-C4 12°; C2-N3-C4-C5 -78°; O1-C2-N10-C11 10°; C2-N10-C11-C12 76°; C15-C16-C17-C18 -118°; N3 on C4 axial; N10 on C11 axial; C17 on C16 equatorial, 0.049
4: O1-C2-N3-C4 -10°; C2-N3-C4-C5 -84°; O1-C2-N10-C11 -159°; C2-N10-C11-C12 65°; C15-C16-C17-C18 -119°; N3 on C4 equatorial; N10 on C11 axial; C17 on C16 equatorial, 0.068
5: O1-C2-N3-C4 10°; C2-N3-C4-C5 -90°; O1-C2-N10-C11 16°; C2-N10-C11-C12 76°; C15-C16-C17-C18 21°, 0.099

CC(C)[C@H]1S[C@H]2CCCS[C@@]2(OC(F)(F)F)S1

1: C1-C2-C4-S5 -179°; S10-C11-O12-C13 88°; C11-O12-C13-F14 78°; S5 on C6 equatorial; O12 on C11 equatorial; S17 on C11 axial, 0.000
2: C1-C2-C4-S5 178°; S10-C11-O12-C13 48°; C11-O12-C13-F14 39°; S5 on C6 axial; O12 on C11 axial; S17 on C11 equatorial, 0.010
3: C1-C2-C4-S5 -178°; S10-C11-O12-C13 75°; C11-O12-C13-F14 -35°, 0.101
4: C1-C2-C4-S5 -179°; S10-C11-O12-C13 -82°; C11-O12-C13-F14 -83°; S5 on C6 equatorial; O12 on C11 equatorial; S17 on C11 axial, 0.117
5: C1-C2-C4-S5 63°; S10-C11-O12-C13 -82°; C11-O12-C13-F14 41°; S5 on C6 equatorial; O12 on C11 equatorial; S17 on C11 axial, 0.131

CC(C)[C@H]1S[C@@H]2CCCS[C@]2(OC(F)(F)F)S1

1: C1-C2-C4-S5 170°; S10-C11-O12-C13 -77°; C11-O12-C13-F14 48°; S5 on C6 axial; O12 on C11 axial; S17 on C11 equatorial, 0.000
2: C1-C2-C4-S5 -59°; S10-C11-O12-C13 -151°; C11-O12-C13-F14 -50°; S5 on C6 axial; O12 on C11 axial; S17 on C11 equatorial, 0.032
3: C1-C2-C4-S5 -177°; S10-C11-O12-C13 -41°; C11-O12-C13-F14 -155°, 0.034
4: C1-C2-C4-S5 -67°; S10-C11-O12-C13 -42°; C11-O12-C13-F14 -35°, 0.080
5: C1-C2-C4-S5 67°; S10-C11-O12-C13 -80°; C11-O12-C13-F14 31°, 0.106

NC[C@H]1NC(=O)[C@H]1C(N)=O

1: H11-N1-C2-C3 -168°; N1-C2-C3-N4 176°; C5-C7-C8-N9 -32°; C7-C8-N9-H18 6°; hydrogen bond N1-H···O10 2.12 Å; hydrogen bond N9-H···O6 2.17 Å, 0.000
2: H11-N1-C2-C3 60°; N1-C2-C3-N4 178°; C5-C7-C8-N9 -28°; C7-C8-N9-H18 3°; hydrogen bond N1-H···O10 2.14 Å; hydrogen bond N9-H···O6 2.16 Å, 0.031
3: H11-N1-C2-C3 -102°; N1-C2-C3-N4 -55°; C5-C7-C8-N9 -38°; C7-C8-N9-H18 16°; hydrogen bond N9-H···O6 2.18 Å, 0.033
4: H11-N1-C2-C3 75°; N1-C2-C3-N4 61°; C5-C7-C8-N9 -31°; C7-C8-N9-H18 5°; hydrogen bond N9-H···O6 2.18 Å, 0.034